# Calculated conformers (isolated molecules, atoms numbered as in the SMILES, hydrogens last, ±0.1 kcal/mol)

## CCc1ccnc(C2CC2)n1

| conformer | shape | energy above the lowest (kcal/mol) |
| --- | --- | --- |
| 1 | C1-C2-C3-C4 -99°; N6-C7-C8-C9 32° | 0.00 |
| 2 | C1-C2-C3-C4 104°; N6-C7-C8-C9 -54° | 4.91 |
| 3 | C1-C2-C3-C4 -110°; N6-C7-C8-C9 -126° | 4.92 |

## CCc1ccnc(O)n1

| conformer | shape | energy above the lowest (kcal/mol) |
| --- | --- | --- |
| 1 | C1-C2-C3-C4 -110°; N6-C7-O8-H17 0° | 0.00 |
| 2 | C1-C2-C3-C4 -107°; N6-C7-O8-H17 -180° | 0.18 |
| 3 | C1-C2-C3-C4 -180°; N6-C7-O8-H17 0° | 0.70 |

## CCc1ccnc(SC)n1

| conformer | shape | energy above the lowest (kcal/mol) |
| --- | --- | --- |
| 1 | C1-C2-C3-C4 103°; N6-C7-S8-C9 0° | 0.00 |
| 2 | C1-C2-C3-C4 116°; N6-C7-S8-C9 -180° | 0.09 |

## CCc1nccc(C(C)(C)C)n1

| conformer | shape | energy above the lowest (kcal/mol) |
| --- | --- | --- |
| 1 | C1-C2-C3-N4 92°; C6-C7-C8-C9 -120° | 0.00 |
| 2 | C1-C2-C3-N4 93°; C6-C7-C8-C9 5° | 0.04 |
| 3 | C1-C2-C3-N4 -91°; C6-C7-C8-C9 180° | 0.95 |

## CCc1nccc(OC)n1

| conformer | shape | energy above the lowest (kcal/mol) |
| --- | --- | --- |
| 1 | C1-C2-C3-N4 -90°; C6-C7-O8-C9 180° | 0.00 |
| 2 | C1-C2-C3-N4 -89°; C6-C7-O8-C9 0° | 3.86 |

## CCc1nccc(SC)n1

| conformer | shape | energy above the lowest (kcal/mol) |
| --- | --- | --- |
| 1 | C1-C2-C3-N4 -96°; C6-C7-S8-C9 -180° | 0.00 |
| 2 | C1-C2-C3-N4 -112°; C6-C7-S8-C9 179° | 0.06 |